# Geometry, calculated (isolated molecules, Å, at the energy minimum)

22
C11H9NO
C 1.9552 -0.4841 -1.6357
H 1.0077 -1.9329 -0.3664
N 3.7290 1.6494 -3.7777
H 0.7715 2.6407 -2.2363
H -2.1165 -0.1821 0.2285
C 2.9054 1.2722 -3.0561
C 1.8866 0.8067 -2.1601
H -0.9859 1.8353 -0.6980
C -0.0902 -0.0980 -0.4178
H 0.1490 -0.2466 2.2596
C -1.1392 -0.5450 0.5645
H -0.8718 1.1431 1.8909
C -1.8360 -0.4144 2.9243
C -2.6695 -0.8655 3.6699
C 0.8240 1.6460 -1.8188
C -0.8532 0.0547 1.9512
C -0.1563 1.1881 -0.9529
H -3.3956 -1.2370 4.3499
C 0.9686 -0.9319 -0.7678
H 2.7763 -1.1294 -1.9114
H -1.7233 -2.2148 1.3383
O -1.1358 -1.9545 0.6219
SMILES: C#CC[C@H](O)c1ccc(C#N)cc1

29
C6H14N6OSSi
H -1.4873 -2.5825 -1.6675
N -1.7832 1.7066 0.6340
H 1.1694 -3.3181 -0.0806
N -2.3983 2.3594 -1.6280
H -0.5899 1.5408 2.2547
H 2.5169 2.2660 -0.7259
N 1.6588 2.1490 -1.2542
C -0.9098 1.3977 -0.3075
H 2.1273 -1.9576 0.5156
H -0.3692 -1.5606 2.3963
C -1.0424 -1.6496 1.5441
H 1.8375 2.3605 -2.2254
H -1.4242 -2.6719 1.5178
H -2.2820 -1.0407 -1.3542
N -1.2595 1.7601 -1.5938
C 1.0863 0.9180 1.2491
S -3.0182 2.4622 -0.0929
H 1.8280 -2.1469 -1.2188
H -1.8879 -0.9807 1.7091
H 2.0483 0.1986 -0.9921
H -0.8739 -1.0986 -2.4154
N 1.2385 0.7755 -1.1891
Si -0.1764 -1.2634 -0.0590
H 0.9010 1.5075 3.1654
C 0.3382 0.6122 -0.0582
O 2.2961 0.7419 1.2794
N 0.3807 1.2903 2.3347
C -1.3128 -1.5167 -1.5098
C 1.3881 -2.2591 -0.2275
SMILES: C[Si](C)(C)[C@](NN)(C(N)=O)c1nnsn1

28
C13H12FNO
C 0.5586 0.1738 2.1334
H 1.0387 1.4544 3.8045
C 0.0487 0.4626 -2.7862
H 1.0650 2.1367 1.3926
C -1.3129 1.0817 -2.7356
C -1.5352 2.3396 -2.3624
C 0.0041 -1.3495 0.3663
H -0.3851 -0.9081 -4.3819
F -0.3724 -2.5604 -0.0624
C 0.7631 1.1314 1.1224
H -0.0424 -2.5734 4.7994
N 0.6126 0.8885 -0.1647
H 0.8002 1.1996 -2.5097
C -0.0561 -2.1255 2.7251
C 0.5201 -0.5152 4.4475
H -0.3571 -3.1161 2.4186
C 0.1619 -1.1285 1.7379
C 0.3537 -0.1464 -4.1366
H -0.7195 2.9762 -2.0474
O 0.1090 -0.6394 -1.8527
H -2.5315 2.7580 -2.3550
C 0.2370 -0.3404 -0.5468
C 0.7331 0.4590 3.5111
H 0.6542 -0.3000 5.4977
C 0.1216 -1.8157 4.0462
H 0.3268 0.6265 -4.9027
H -2.1351 0.4375 -3.0286
H 1.3393 -0.6069 -4.1299
SMILES: C=C[C@H](C)Oc1ncc2ccccc2c1F